A relaxed molecule, computed positions (Å). Atoms in the order of the SMILES, hydrogens last

## COC[C@H](F)CCF

C1: at (-0.711, 2.368, 1.602)
O2: at (-0.071, 1.379, 0.828)
C3: at (-0.714, 0.136, 0.947)
C4: at (0.062, -0.914, 0.194)
F5: at (1.224, -1.217, 0.906)
C6: at (0.461, -0.490, -1.201)
C7: at (1.108, -1.614, -1.970)
F8: at (0.180, -2.634, -2.169)
H9: at (-0.699, 2.106, 2.664)
H10: at (-1.749, 2.505, 1.286)
H11: at (-0.167, 3.296, 1.456)
H12: at (-1.729, 0.186, 0.533)
H13: at (-0.788, -0.164, 1.998)
H14: at (-0.530, -1.830, 0.162)
H15: at (1.155, 0.347, -1.124)
H16: at (-0.422, -0.142, -1.738)
H17: at (1.946, -2.038, -1.421)
H18: at (1.443, -1.283, -2.951)